**Computed reaction enthalpies from bond strengths (isolated molecules, 298.15 K, bond dissociation enthalpies in kcal/mol, ±0.6 kcal/mol)**

CN=C(CCC(C)=O)C(=O)O + OO -> CC(=O)CCC(=NO)C(=O)O + CO: ΔH -27.1 kcal/mol
  broken: N-C in CN=C(CCC(C)=O)C(=O)O 79.1, O-O in OO 50.1
  formed: N-O in CC(=O)CCC(=NO)C(=O)O 64.5, C-O in CO 91.8